## Isomers (computed, isolated molecules, 298.15 K)

### C8H18N2O (±0.2 kcal/mol)

| isomer | enthalpy above the lowest of these (kcal/mol) |
| --- | --- |
| CO/C(CN)=N/CC(C)(C)C | 0.0 |
| CO/C(CN)=N\CC(C)(C)C | 2.5 |

### C4H7NO2S2 (±0.4 kcal/mol)

| isomer | enthalpy above the lowest of these (kcal/mol) |
| --- | --- |
| NC(=O)CC(=S)OCS | 0.0 |
| NC(=O)COC(=S)CS | 0.4 |
| CS(=O)(=O)CSCC#N | 18.7 |
| C#CCNS(=O)(=O)CS | 51.9 |

### C11H10O3 (±0.2 kcal/mol)

| isomer | enthalpy above the lowest of these (kcal/mol) |
| --- | --- |
| C(=C/c1ccco1)/OCc1ccco1 | 0.0 |
| C(=C\c1ccco1)/OCc1ccco1 | 0.4 |

### C15H21F2N (±0.8 kcal/mol)

| isomer | enthalpy above the lowest of these (kcal/mol) |
| --- | --- |
| FC(F)[C@H]1CCCCC[C@@H]1NCc1ccccc1 | 0.0 |
| C#C[C@H]1CC[C@]2(C(F)F)CN[C@@H]3CCC[C@H]3C[C@H]12 | 34.3 |

### C13H12ClN (±0.7 kcal/mol)

| isomer | enthalpy above the lowest of these (kcal/mol) |
| --- | --- |
| Cc1c2c(cc3c(Cl)cccc13)CCN2 | 0.0 |
| Nc1ccc(-c2ccc(CCl)cc2)cc1 | 2.4 |
| Nc1cccc(Cc2ccccc2)c1Cl | 3.0 |
| ClCNc1cccc(-c2ccccc2)c1 | 6.4 |
| Clc1ccccc1CCc1ccccn1 | 7.8 |
| CCc1ncccc1-c1ccc(Cl)cc1 | 7.9 |
| NCc1ccc(-c2ccc(Cl)cc2)cc1 | 8.2 |
| Clc1cccc(NCc2ccccc2)c1 | 12.1 |
| C=C(C)c1ccc(-c2ccc(Cl)cc2)[nH]1 | 16.8 |

### C7H11F (±0.18 kcal/mol)

| isomer | enthalpy above the lowest of these (kcal/mol) |
| --- | --- |
| C=C(C)C/C=C/CF | 0.0 |
| C=C(C)C/C=C\CF | 1.6 |